Conformers, computed (gas phase, atoms numbered as in the SMILES, hydrogens last, ±0.4 kJ/mol)

**C[Si](C)(C)[C@]12CCCCC[C@]1(COc1cc[nH]n1)CCC2**

conformer: shape | relative energy (kJ/mol)
1: C1-Si2-C5-C6 -155°; C10-C11-C12-O13 -62°; C11-C12-O13-C14 178°; C12-O13-C14-C15 -178° | 0.00
2: C1-Si2-C5-C6 -156°; C10-C11-C12-O13 -63°; C11-C12-O13-C14 109°; C12-O13-C14-C15 -175° | 2.10
3: C1-Si2-C5-C6 -159°; C10-C11-C12-O13 -173°; C11-C12-O13-C14 -176°; C12-O13-C14-C15 -179° | 6.18

**CO[C@H]1CCC[C@H](N(C)C)C1**

1: C1-O2-C3-C4 170°; C6-C7-N8-C9 -54°; O2 on C3 axial; N8 on C7 equatorial | 0.00
2: C1-O2-C3-C4 170°; C6-C7-N8-C9 162°; O2 on C3 axial; N8 on C7 equatorial | 0.51
3: C1-O2-C3-C4 72°; C6-C7-N8-C9 -71°; O2 on C3 axial; N8 on C7 equatorial | 0.72
4: C1-O2-C3-C4 71°; C6-C7-N8-C9 -54°; O2 on C3 axial; N8 on C7 equatorial | 1.10
5: C1-O2-C3-C4 172°; C6-C7-N8-C9 73° | 22.02